Conformers of CC(=O)n1cnnc1[N+](=O)[O-], calculated (gas phase, atoms numbered as in the SMILES, hydrogens last, machine-learned potential, ±0.1 kcal/mol)

| conformer | shape | relative energy (kcal/mol) |
| --- | --- | --- |
| 1 | C1-C2-N4-C5 -161°; N7-C8-N9-O10 52° | 0.00 |
| 2 | C1-C2-N4-C5 0°; N7-C8-N9-O10 90° | 1.27 |